Bond lengths and angles (calculated, gas phase, atoms numbered as in the SMILES, hydrogens last):

Cc1ccc(/C=C/C=N/P(C)C)cc1:

bond	length (Å)
C1-C2	1.501
C2:C3	1.391
C3:C4	1.390
C4:C5	1.396
C5-C6	1.460
C6=C7	1.345
C7-C8	1.451
C8=N9	1.279
N9-P10	1.708
P10-C11	1.837
P10-C12	1.828
C5:C13	1.401
C13:C14	1.384
C14:C2	1.399

angle	value (degrees)
C1-C2-C3	121.4
C1-C2-C14	120.6
C3-C2-C14	118.0
C2-C3-C4	120.9
C3-C4-C5	121.2
C4-C5-C6	119.1
C4-C5-C13	117.9
C6-C5-C13	123.0
C5-C6-C7	126.9
C6-C7-C8	121.5
C7-C8-N9	121.5
C8-N9-P10	123.6
N9-P10-C11	104.7
N9-P10-C12	97.5

Cc1ccc(/C=C\C=N/P(C)C)cc1:

bond	length (Å)
C1-C2	1.502
C2:C3	1.394
C3:C4	1.389
C4:C5	1.398
C5-C6	1.466
C6=C7	1.347
C7-C8	1.461
C8=N9	1.281
N9-P10	1.726
P10-C11	1.837
P10-C12	1.826
C5:C13	1.399
C13:C14	1.387
C14:C2	1.396

angle	value (degrees)
C1-C2-C3	121.1
C1-C2-C14	120.8
C3-C2-C14	118.1
C2-C3-C4	121.2
C3-C4-C5	120.7
C4-C5-C6	122.9
C4-C5-C13	118.0
C6-C5-C13	119.0
C5-C6-C7	127.3
C6-C7-C8	125.6
C7-C8-N9	126.7
C8-N9-P10	121.8
N9-P10-C11	100.8
N9-P10-C12	97.6

Cc1ccc(/C=C/C=N/[S@](C)=O)cc1:

bond	length (Å)
C1-C2	1.502
C2:C3	1.393
C3:C4	1.389
C4:C5	1.397
C5-C6	1.460
C6=C7	1.345
C7-C8	1.446
C8=N9	1.284
N9-S10	1.701
S10-C11	1.793
S10=O12	1.474
C5:C13	1.400
C13:C14	1.385
C14:C2	1.398

angle	value (degrees)
C1-C2-C3	121.1
C1-C2-C14	120.9
C3-C2-C14	118.1
C2-C3-C4	120.9
C3-C4-C5	121.1
C4-C5-C6	119.0
C4-C5-C13	118.0
C6-C5-C13	123.0
C5-C6-C7	126.9
C6-C7-C8	120.8
C7-C8-N9	121.0
C8-N9-S10	114.6
N9-S10-C11	93.5
N9-S10-O12	111.2

Cc1ccc(/C=C\C=N\c2ccc(N)cc2)cc1:

bond	length (Å)
C1-C2	1.502
C2:C3	1.394
C3:C4	1.388
C4:C5	1.398
C5-C6	1.469
C6=C7	1.347
C7-C8	1.452
C8=N9	1.282
N9-C10	1.409
C10:C11	1.397
C11:C12	1.387
C12:C13	1.396
C13-N14	1.398
C13:C15	1.397
C15:C16	1.385
C5:C17	1.399
C17:C18	1.389
C18:C2	1.395
C16:C10	1.395

angle	value (degrees)
C1-C2-C3	121.1
C1-C2-C18	120.9
C3-C2-C18	118.0
C2-C3-C4	121.0
C3-C4-C5	121.0
C4-C5-C6	119.7
C4-C5-C17	118.0
C6-C5-C17	122.3
C5-C6-C7	126.8
C6-C7-C8	125.4
C7-C8-N9	120.2
C8-N9-C10	118.2
N9-C10-C11	123.9
N9-C10-C16	117.7